**Computed conformers (gas phase, atoms numbered as in the SMILES, hydrogens last, machine-learned potential, ±0.4 kJ/mol)**

**N#Cc1ccc(BCB(O)O)cc1**

| conformer | shape | relative energy (kJ/mol) |
| --- | --- | --- |
| 1 | C5-C6-B7-C8 -176°; C6-B7-C8-B9 -89°; B7-C8-B9-O10 -82°; C8-B9-O10-H19 -1°; C8-B9-O11-H20 -178° | 0.00 |
| 2 | C5-C6-B7-C8 -166°; C6-B7-C8-B9 84°; B7-C8-B9-O10 -60°; C8-B9-O10-H19 3°; C8-B9-O11-H20 1° | 11.16 |
| 3 | C5-C6-B7-C8 -4°; C6-B7-C8-B9 87°; B7-C8-B9-O10 88°; C8-B9-O10-H19 -179°; C8-B9-O11-H20 178° | 11.47 |
| 4 | C5-C6-B7-C8 -4°; C6-B7-C8-B9 -109°; B7-C8-B9-O10 115°; C8-B9-O10-H19 1°; C8-B9-O11-H20 2° | 11.74 |

**N#Cc1ccc(BCC2CC2)cc1**

| conformer | shape | relative energy (kJ/mol) |
| --- | --- | --- |
| 1 | C5-C6-B7-C8 -175°; C6-B7-C8-C9 105°; B7-C8-C9-C10 -151° | 0.00 |
| 2 | C5-C6-B7-C8 0°; C6-B7-C8-C9 -179°; B7-C8-C9-C10 -36° | 0.46 |
| 3 | C5-C6-B7-C8 0°; C6-B7-C8-C9 -178°; B7-C8-C9-C10 87° | 0.57 |
| 4 | C5-C6-B7-C8 3°; C6-B7-C8-C9 87°; B7-C8-C9-C10 79° | 0.81 |